Enthalpies of isomers (calculated, gas phase, 298.15 K):

C10H17N (±2 kJ/mol):

| isomer | relative enthalpy (kJ/mol) |
| --- | --- |
| C1CC[C@]23CC[C@H]2NC[C@@H]3C1 | 0.0 |
| C1C[C@H]2CCC[C@]23CN[C@@H]3C1 | 3.3 |
| C1CN[C@H]2C[C@@H]3CCC[C@@]32C1 | 13.1 |
| C1CC[C@]23C[C@H]2CNC[C@H]3C1 | 14.1 |
| C1CC[C@]23NCCC[C@H]2[C@@H]3C1 | 21.8 |
| C1CN[C@H]2[C@@H](C1)[C@H]1CCC[C@H]12 | 30.8 |

C4H10N2O (±0.7 kJ/mol):

| isomer | relative enthalpy (kJ/mol) |
| --- | --- |
| COC[C@H]1N[C@@H]1N | 0.0 |
| COC[C@H]1N[C@H]1N | 6.7 |

C12H15F3N2O2S3 (±1.3 kJ/mol):

| isomer | relative enthalpy (kJ/mol) |
| --- | --- |
| O=S(=O)(c1ccnc(S)n1)[C@H]1CCC[C@H](S)[C@H](C(F)(F)F)C1 | 0.0 |
| O=S(=O)(c1ccnc(S)n1)[C@H]1CCC[C@@H](S)[C@@H](C(F)(F)F)C1 | 5.7 |
| O=S(=O)(c1ccnc(S)n1)[C@H]1CCC[C@@H](S)[C@H](C(F)(F)F)C1 | 6.8 |
| O=S(=O)(c1ccnc(S)n1)[C@H]1CCC[C@H](S)[C@@H](C(F)(F)F)C1 | 7.3 |